Calculated electron affinities of radicals (isolated molecules, 298.15 K, ±1.9 kJ/mol)

radical: anion; electron affinity (kJ/mol)
- [O]CCC=CC=C=O: O=C=CC=CCC[O-]; 200